Calculated positions (Å) and forces (eV/Å, ±0.009), a distorted molecule. Atoms in the order of the SMILES, hydrogens last

**CC(=O)O/N=C/c1ccc(C)cc1**

Energy above the relaxed shape: 1.34 eV

24
positions, forces
C -0.69 -4.17 1.21 -1.14 -0.66 0.42
C 0.56 -3.96 1.97 -0.05 3.03 -2.46
O 1.14 -4.74 2.60 1.54 -2.46 2.24
O 1.20 -2.69 1.81 -1.69 -0.61 -0.53
N 0.41 -1.78 0.98 2.07 0.27 1.12
C 1.12 -0.69 0.94 -2.95 -1.39 -0.92
C 0.53 0.42 0.19 2.26 2.37 -0.07
C -0.67 0.41 -0.55 3.07 -4.02 3.41
C -1.06 1.43 -1.24 -2.26 5.30 -3.32
C -0.41 2.67 -1.28 3.48 -1.48 2.55
C -0.83 3.83 -2.09 -1.03 -2.30 -1.62
C 0.82 2.73 -0.44 -0.96 2.58 -3.21
C 1.33 1.63 0.17 -3.95 -2.15 -0.54
H -1.43 -3.47 1.57 -0.20 0.04 -0.05
H -0.60 -4.01 0.15 0.32 0.20 -0.32
H -1.06 -5.20 1.38 0.34 0.59 0.06
H 2.04 -0.66 1.48 0.65 0.41 0.18
H -1.15 -0.52 -0.51 -1.12 -0.99 -0.26
H -1.97 1.42 -1.82 -0.11 -0.46 0.02
H -0.58 4.69 -1.62 1.03 2.53 0.89
H -1.91 3.78 -2.07 -0.60 0.20 -0.46
H -0.49 3.77 -3.16 -0.17 0.18 1.00
H 1.46 3.67 -0.54 -1.09 -1.27 0.44
H 2.15 1.69 0.77 2.55 0.10 1.43

Bond to hydrogen, length, relaxed length, force on H away from its neighbour:
C1–H14 1.08 1.09 0.15
C1–H15 1.08 1.09 0.37
C1–H16 1.11 1.08 -0.65
C6–H17 1.07 1.09 0.66
C8–H18 1.05 1.08 1.38
C9–H19 1.08 1.08 0.09
C11–H20 1.01 1.09 2.82
C11–H21 1.08 1.09 0.58
C11–H22 1.12 1.09 -1.01
C12–H23 1.14 1.08 -1.70
C13–H24 1.02 1.08 2.90